**Computed conformers (gas phase, atoms numbered as in the SMILES, hydrogens last, machine-learned potential, ±0.4 kJ/mol)**

CC(=O)[C@@H]1C[C@@H](/C=N\O)[C@@]2(OCc3nn[nH]n3)CCS[C@@H]2C1

conformer  shape                                                                                                                                                                                                  ΔE (kJ/mol)
1          C1-C2-C4-C5 179°; C5-C6-C7-N8 -146°; C7-N8-O9-H31 178°; C6-C10-O11-C12 60°; C10-O11-C12-C13 147°; C2 on C4 equatorial; C7 on C6 axial; O11 on C10 axial; C18 on C10 equatorial; S20 on C21 equatorial  0.0
2          C1-C2-C4-C5 86°; C5-C6-C7-N8 -146°; C7-N8-O9-H31 177°; C6-C10-O11-C12 61°; C10-O11-C12-C13 148°; C2 on C4 equatorial; C7 on C6 axial; O11 on C10 axial; C18 on C10 equatorial; S20 on C21 equatorial   2.6
3          C1-C2-C4-C5 169°; C5-C6-C7-N8 -146°; C7-N8-O9-H31 176°; C6-C10-O11-C12 63°; C10-O11-C12-C13 141°                                                                                                       5.3
4          C1-C2-C4-C5 -178°; C5-C6-C7-N8 -146°; C7-N8-O9-H31 176°; C6-C10-O11-C12 54°; C10-O11-C12-C13 75°; C2 on C4 equatorial; C7 on C6 axial; O11 on C10 axial; C18 on C10 equatorial; S20 on C21 equatorial  7.4
5          C1-C2-C4-C5 87°; C5-C6-C7-N8 -146°; C7-N8-O9-H31 177°; C6-C10-O11-C12 51°; C10-O11-C12-C13 66°; C2 on C4 equatorial; C7 on C6 axial; O11 on C10 axial; C18 on C10 equatorial; S20 on C21 equatorial    11.0

CC(=O)[C@@H]1C[C@@H](/C=N\O)[C@@]2(OCc3nn[nH]n3)CCS[C@H]2C1

conformer  shape                                                                                                                                                                                                  ΔE (kJ/mol)
1          C1-C2-C4-C5 171°; C5-C6-C7-N8 42°; C7-N8-O9-H31 -179°; C6-C10-O11-C12 -97°; C10-O11-C12-C13 62°; C2 on C4 axial; C7 on C6 equatorial; O11 on C10 equatorial; C18 on C10 axial; S20 on C21 equatorial   0.0
2          C1-C2-C4-C5 173°; C5-C6-C7-N8 44°; C7-N8-O9-H31 -179°; C6-C10-O11-C12 -74°; C10-O11-C12-C13 -94°; C2 on C4 axial; C7 on C6 equatorial; O11 on C10 equatorial; C18 on C10 axial; S20 on C21 equatorial  4.0
3          C1-C2-C4-C5 78°; C5-C6-C7-N8 -138°; C7-N8-O9-H31 176°; C6-C10-O11-C12 72°; C10-O11-C12-C13 -140°; C2 on C4 equatorial; C7 on C6 axial; O11 on C10 axial; C18 on C10 equatorial; S20 on C21 axial       7.9
4          C1-C2-C4-C5 -178°; C5-C6-C7-N8 -137°; C7-N8-O9-H31 176°; C6-C10-O11-C12 172°; C10-O11-C12-C13 147°; C2 on C4 equatorial; C7 on C6 axial; O11 on C10 axial; C18 on C10 equatorial; S20 on C21 axial     13.1
5          C1-C2-C4-C5 -155°; C5-C6-C7-N8 -135°; C7-N8-O9-H31 177°; C6-C10-O11-C12 -169°; C10-O11-C12-C13 -158°; C2 on C4 equatorial; C7 on C6 axial; O11 on C10 axial; C18 on C10 equatorial; S20 on C21 axial   13.3

CC(=O)[C@@H]1C[C@@H](/C=N/O)CCC[C@@H]1F

conformer  shape                                                     ΔE (kJ/mol)
1          C1-C2-C4-C5 23°; C5-C6-C7-N8 1°; C7-N8-O9-H23 -179°       0.0
2          C1-C2-C4-C5 174°; C5-C6-C7-N8 114°; C7-N8-O9-H23 -178°    0.3
3          C1-C2-C4-C5 -176°; C5-C6-C7-N8 119°; C7-N8-O9-H23 -179°   0.7
4          C1-C2-C4-C5 53°; C5-C6-C7-N8 -121°; C7-N8-O9-H23 -180°    3.9
5          C1-C2-C4-C5 -177°; C5-C6-C7-N8 -128°; C7-N8-O9-H23 -178°  5.4

CC(=O)[C@@H]1C[C@@H](/C=N\O)CCC[C@H]1F

conformer  shape                                                    ΔE (kJ/mol)
1          C1-C2-C4-C5 -86°; C5-C6-C7-N8 -71°; C7-N8-O9-H23 -176°   0.0
2          C1-C2-C4-C5 -54°; C5-C6-C7-N8 -111°; C7-N8-O9-H23 -177°  1.7
3          C1-C2-C4-C5 -132°; C5-C6-C7-N8 -77°; C7-N8-O9-H23 -178°  4.2
4          C1-C2-C4-C5 76°; C5-C6-C7-N8 -153°; C7-N8-O9-H23 178°    6.7
5          C1-C2-C4-C5 80°; C5-C6-C7-N8 -83°; C7-N8-O9-H23 -178°    9.3

CC(=O)[C@@H]1C[C@@H](C=O)CCS1

conformer  shape                                                                    ΔE (kJ/mol)
1          C1-C2-C4-C5 180°; C5-C6-C7-O8 132°; C2 on C4 equatorial; C7 on C6 axial  0.0
2          C1-C2-C4-C5 -169°; C5-C6-C7-O8 -1°; C2 on C4 equatorial; C7 on C6 axial  0.4
3          C1-C2-C4-C5 88°; C5-C6-C7-O8 136°; C2 on C4 equatorial; C7 on C6 axial   4.9
4          C1-C2-C4-C5 81°; C5-C6-C7-O8 -5°; C2 on C4 equatorial; C7 on C6 axial    8.5
5          C1-C2-C4-C5 50°; C5-C6-C7-O8 -7°; C2 on C4 equatorial; C7 on C6 axial    9.1

CC(=O)[C@@H]1C[C@@H](CCO)C[C@@H](O)N1CCCN

conformer  shape                                                                                                                                                                          ΔE (kJ/mol)
1          C1-C2-C4-C5 171°; C5-C6-C7-C8 -174°; C6-C7-C8-O9 174°; C7-C8-O9-H29 177°; C10-C11-O12-H33 -175°; C2 on C4 axial; C7 on C6 equatorial; O12 on C11 equatorial; C14 on N13 axial  0.0
2          C1-C2-C4-C5 -86°; C5-C6-C7-C8 -70°; C6-C7-C8-O9 70°; C7-C8-O9-H29 67°; C10-C11-O12-H33 65°; C2 on C4 axial; C7 on C6 equatorial; O12 on C11 equatorial; C14 on N13 equatorial  1.3
3          C1-C2-C4-C5 170°; C5-C6-C7-C8 -64°; C6-C7-C8-O9 78°; C7-C8-O9-H29 -178°; C10-C11-O12-H33 177°; C2 on C4 axial; C7 on C6 equatorial; O12 on C11 equatorial; C14 on N13 axial    8.5
4          C1-C2-C4-C5 -51°; C5-C6-C7-C8 179°; C6-C7-C8-O9 168°; C7-C8-O9-H29 172°; C10-C11-O12-H33 174°; C2 on C4 equatorial; C7 on C6 axial; O12 on C11 axial; C14 on N13 axial         13.0
5          C1-C2-C4-C5 169°; C5-C6-C7-C8 179°; C6-C7-C8-O9 55°; C7-C8-O9-H29 175°; C10-C11-O12-H33 -39°; C2 on C4 axial; C7 on C6 equatorial; O12 on C11 equatorial; C14 on N13 axial     13.2